Relaxed molecules, calculated positions (nm). Atoms in the order of the SMILES, hydrogens last

CC(=O)C/C(O)=C\c1ccc([N+](=O)[O-])cc1

atom x y z
C1 0.1414 -0.3582 -0.0567
C2 0.2094 -0.2348 -0.1079
O3 0.3281 -0.2333 -0.1345
C4 0.1208 -0.1130 -0.1286
C5 0.1899 0.0190 -0.1081
O6 0.3135 0.0311 -0.1620
C7 0.1380 0.1238 -0.0419
C8 0.0037 0.1341 0.0156
C9 -0.1110 0.0875 -0.0500
C10 -0.2367 0.0992 0.0078
C11 -0.2474 0.1599 0.1318
N12 -0.3798 0.1726 0.1933
O13 -0.4752 0.1261 0.1326
O14 -0.3868 0.2286 0.3018
C15 -0.1369 0.2105 0.1985
C16 -0.0122 0.1975 0.1397
H17 0.1119 -0.3416 0.0470
H18 0.2085 -0.4433 -0.0628
H19 0.0503 -0.3772 -0.1134
H20 0.0851 -0.1209 -0.2320
H21 0.0335 -0.1207 -0.0643
H22 0.3505 -0.0583 -0.1716
H23 0.2041 0.2084 -0.0279
H24 -0.1025 0.0449 -0.1489
H25 -0.3254 0.0639 -0.0424
H26 -0.1498 0.2583 0.2943
H27 0.0750 0.2361 0.1906

Bonds of each atom but hydrogen, with their lengths:
C1: C2 0.1499, H17 0.1091, H18 0.1085, H19 0.1090
C2: C1 0.1499, O3 0.1217, C4 0.1520
O3: C2 0.1217
C4: C2 0.1520, C5 0.1504, H20 0.1097, H21 0.1087
C5: C4 0.1504, O6 0.1354, C7 0.1344
O6: C5 0.1354, H22 0.0972
C7: C5 0.1344, C8 0.1465, H23 0.1083
C8: C7 0.1465, C9 0.1401, C16 0.1403
C9: C8 0.1401, C10 0.1388, H24 0.1080
C10: C9 0.1388, C11 0.1385, H25 0.1079
C11: C10 0.1385, N12 0.1465, C15 0.1386
N12: C11 0.1465, O13 0.1223, O14 0.1223
O13: N12 0.1223
O14: N12 0.1223
C15: C11 0.1386, C16 0.1385, H26 0.1078
C16: C8 0.1403, C15 0.1385, H27 0.1081

C5=C7 E: O6 and C8 on opposite sides

COc1ccc(CC(=N)CC(=O)O)cc1

atom x y z
C1 -0.3020 -0.3931 0.0458
O2 -0.3279 -0.2541 0.0537
C3 -0.2294 -0.1706 0.0122
C4 -0.2566 -0.0341 0.0239
C5 -0.1626 0.0590 -0.0161
C6 -0.0395 0.0191 -0.0692
C7 0.0637 0.1206 -0.1086
C8 0.1587 0.1591 0.0028
N9 0.1603 0.1065 0.1187
C10 0.2547 0.2698 -0.0316
C11 0.3756 0.2968 0.0581
O12 0.4644 0.3676 0.0185
O13 0.3758 0.2429 0.1793
C14 -0.0137 -0.1170 -0.0798
C15 -0.1073 -0.2124 -0.0398
H16 -0.2847 -0.4241 -0.0574
H17 -0.2160 -0.4205 0.1071
H18 -0.3909 -0.4421 0.0839
H19 -0.3521 -0.0037 0.0643
H20 -0.1850 0.1644 -0.0066
H21 0.0160 0.2121 -0.1447
H22 0.1244 0.0837 -0.1917
H23 0.0891 0.0344 0.1287
H24 0.2931 0.2557 -0.1326
H25 0.1981 0.3633 -0.0351
H26 0.2969 0.1839 0.1875
H27 0.0809 -0.1504 -0.1205
H28 -0.0838 -0.3172 -0.0503

Bonds of each atom but hydrogen, with their lengths:
C1: O2 0.1416, H16 0.1091, H17 0.1091, H18 0.1084
O2: C1 0.1416, C3 0.1356
C3: O2 0.1356, C4 0.1397, C15 0.1391
C4: C3 0.1397, C5 0.1382, H19 0.1081
C5: C4 0.1382, C6 0.1399, H20 0.1082
C6: C5 0.1399, C7 0.1500, C14 0.1389
C7: C6 0.1500, C8 0.1514, H21 0.1093, H22 0.1093
C8: C7 0.1514, N9 0.1273, C10 0.1505
N9: C8 0.1273, H23 0.1018
C10: C8 0.1505, C11 0.1529, H24 0.1090, H25 0.1094
C11: C10 0.1529, O12 0.1203, O13 0.1326
O12: C11 0.1203
O13: C11 0.1326, H26 0.0989
C14: C6 0.1389, C15 0.1395, H27 0.1083
C15: C3 0.1391, C14 0.1395, H28 0.1079

NC[C@@H]1CO[C@@H](OS(=O)(=O)O)C1

atom x y z
N1 -0.0776 -0.1820 -0.1552
C2 -0.1854 -0.0842 -0.1440
C3 -0.1525 0.0239 -0.0415
C4 -0.0357 0.1118 -0.0836
O5 0.0808 0.0372 -0.0439
C6 0.0511 -0.0269 0.0781
O7 0.0987 0.0538 0.1882
S8 0.2558 0.0743 0.1965
O9 0.2811 0.1419 0.3172
O10 0.3186 -0.0486 0.1638
O11 0.2795 0.1772 0.0807
C12 -0.1006 -0.0346 0.0906
H13 -0.1051 -0.2579 -0.2160
H14 0.0057 -0.1403 -0.1946
H15 -0.2112 -0.0357 -0.2388
H16 -0.2743 -0.1374 -0.1099
H17 -0.2415 0.0848 -0.0257
H18 -0.0283 0.1281 -0.1910
H19 -0.0370 0.2082 -0.0322
H20 0.1040 -0.1215 0.0794
H21 0.2380 0.1396 0.0008
H22 -0.1327 -0.1373 0.1050
H23 -0.1317 0.0255 0.1758

Bonds of each atom but hydrogen, with their lengths:
N1: C2 0.1460, H13 0.1011, H14 0.1011
C2: N1 0.1460, C3 0.1526, H15 0.1096, H16 0.1091
C3: C2 0.1526, C4 0.1521, C12 0.1535, H17 0.1090
C4: C3 0.1521, O5 0.1439, H18 0.1089, H19 0.1093
O5: C4 0.1439, C6 0.1410
C6: O5 0.1410, O7 0.1446, C12 0.1524, H20 0.1084
O7: C6 0.1446, S8 0.1586
S8: O7 0.1586, O9 0.1406, O10 0.1418, O11 0.1567
O9: S8 0.1406
O10: S8 0.1418
O11: S8 0.1567, H21 0.0976
C12: C3 0.1535, C6 0.1524, H22 0.1086, H23 0.1088

C6 [C@@H]: H20, O7, C12 clockwise seen from O5

C=CN1C=CNC=C1

atom x y z
C1 0.1909 -0.0594 -0.1948
C2 0.1651 -0.0531 -0.0633
N3 0.0465 -0.0170 -0.0036
C4 0.0317 -0.0155 0.1362
C5 -0.0740 0.0430 0.1927
N6 -0.1713 0.1092 0.1137
C7 -0.1778 0.0606 -0.0189
C8 -0.0724 0.0023 -0.0764
H9 0.1186 -0.0330 -0.2704
H10 0.2889 -0.0904 -0.2271
H11 0.2424 -0.0776 0.0084
H12 0.1080 -0.0648 0.1942
H13 -0.0884 0.0431 0.2994
H14 -0.2612 0.1159 0.1582
H15 -0.2711 0.0730 -0.0713
H16 -0.0758 -0.0360 -0.1769

Bonds of each atom but hydrogen, with their lengths:
C1: C2 0.1342, H9 0.1079, H10 0.1077
C2: C1 0.1342, N3 0.1376, H11 0.1082
N3: C2 0.1376, C4 0.1406, C8 0.1407
C4: N3 0.1406, C5 0.1334, H12 0.1078
C5: C4 0.1334, N6 0.1417, H13 0.1077
N6: C5 0.1417, C7 0.1414, H14 0.1005
C7: N6 0.1414, C8 0.1335, H15 0.1077
C8: N3 0.1407, C7 0.1335, H16 0.1076

C=C/C=C(/Oc1ccccc1)C(=O)S(C)(=O)=O

atom x y z
C1 -0.0954 -0.3229 -0.2182
C2 -0.0434 -0.1993 -0.2150
C3 -0.0722 -0.1091 -0.1058
C4 -0.0269 0.0172 -0.0914
O5 -0.0563 0.0984 0.0143
C6 -0.0816 0.0377 0.1365
C7 -0.2087 0.0480 0.1901
C8 -0.2337 -0.0081 0.3152
C9 -0.1321 -0.0733 0.3840
C10 -0.0047 -0.0818 0.3286
C11 0.0217 -0.0258 0.2041
C12 0.0656 0.0840 -0.1848
O13 0.0850 0.0567 -0.3005
S14 0.1685 0.2175 -0.1081
C15 0.2853 0.2463 -0.2372
O16 0.0901 0.3360 -0.0911
O17 0.2371 0.1572 0.0027
H18 -0.1606 -0.3583 -0.1394
H19 -0.0741 -0.3905 -0.2996
H20 0.0204 -0.1650 -0.2950
H21 -0.1345 -0.1478 -0.0258
H22 -0.2857 0.0999 0.1347
H23 -0.3324 -0.0005 0.3585
H24 -0.1518 -0.1167 0.4811
H25 0.0749 -0.1308 0.3827
H26 0.1204 -0.0284 0.1601
H27 0.3501 0.3242 -0.1978
H28 0.2333 0.2804 -0.3261
H29 0.3414 0.1554 -0.2565

Bonds of each atom but hydrogen, with their lengths:
C1: C2 0.1341, H18 0.1082, H19 0.1079
C2: C1 0.1341, C3 0.1445, H20 0.1079
C3: C2 0.1445, C4 0.1349, H21 0.1085
C4: C3 0.1349, O5 0.1365, C12 0.1475
O5: C4 0.1365, C6 0.1388
C6: O5 0.1388, C7 0.1383, C11 0.1388
C7: C6 0.1383, C8 0.1394, H22 0.1081
C8: C7 0.1394, C9 0.1389, H23 0.1080
C9: C8 0.1389, C10 0.1392, H24 0.1082
C10: C9 0.1392, C11 0.1390, H25 0.1080
C11: C6 0.1388, C10 0.1390, H26 0.1081
C12: C4 0.1475, O13 0.1204, S14 0.1852
O13: C12 0.1204
S14: C12 0.1852, C15 0.1765, O16 0.1431, O17 0.1436
C15: S14 0.1765, H27 0.1087, H28 0.1085, H29 0.1085
O16: S14 0.1431
O17: S14 0.1436

C3=C4 E: C2 and O5 on opposite sides

CC(=O)Nc1cc(=O)cco1

atom x y z
C1 -0.0852 -0.3289 0.0053
C2 0.0036 -0.2080 -0.0102
O3 0.1191 -0.2147 -0.0452
N4 -0.0602 -0.0884 0.0162
C5 -0.0067 0.0390 0.0059
C6 0.1177 0.0747 -0.0314
C7 0.1546 0.2155 -0.0357
O8 0.2654 0.2550 -0.0687
C9 0.0468 0.3070 0.0031
C10 -0.0729 0.2596 0.0385
O11 -0.1037 0.1271 0.0411
H12 -0.1336 -0.3492 -0.0902
H13 -0.1623 -0.3147 0.0808
H14 -0.0233 -0.4141 0.0313
H15 -0.1563 -0.0914 0.0459
H16 0.1894 -0.0009 -0.0578
H17 0.0651 0.4133 0.0030
H18 -0.1577 0.3191 0.0685

Bonds of each atom but hydrogen, with their lengths:
C1: C2 0.1508, H12 0.1090, H13 0.1088, H14 0.1085
C2: C1 0.1508, O3 0.1209, N4 0.1381
O3: C2 0.1209
N4: C2 0.1381, C5 0.1386, H15 0.1006
C5: N4 0.1386, C6 0.1347, O11 0.1357
C6: C5 0.1347, C7 0.1456, H16 0.1075
C7: C6 0.1456, O8 0.1222, C9 0.1466
O8: C7 0.1222
C9: C7 0.1466, C10 0.1335, H17 0.1079
C10: C9 0.1335, O11 0.1361, H18 0.1078
O11: C5 0.1357, C10 0.1361

ClCC(Br)CCl

atom x y z
Cl1 0.2068 -0.0848 -0.0602
C2 0.0821 -0.0755 0.0661
C3 -0.0143 0.0393 0.0453
Br4 0.0765 0.2103 0.0671
C5 -0.0825 0.0423 -0.0896
Cl6 -0.1807 -0.1054 -0.1110
H7 0.1330 -0.0654 0.1614
H8 0.0270 -0.1691 0.0632
H9 -0.0884 0.0362 0.1248
H10 -0.0097 0.0452 -0.1701
H11 -0.1497 0.1270 -0.0967

Bonds of each atom but hydrogen, with their lengths:
Cl1: C2 0.1777
C2: Cl1 0.1777, C3 0.1513, H7 0.1085, H8 0.1087
C3: C2 0.1513, Br4 0.1948, C5 0.1512, H9 0.1087
Br4: C3 0.1948
C5: C3 0.1512, Cl6 0.1787, H10 0.1086, H11 0.1084
Cl6: C5 0.1787

N#CCC(=N)OCCCl

atom x y z
N1 0.1395 0.3774 0.0652
C2 0.1013 0.2919 -0.0025
C3 0.0538 0.1805 -0.0835
C4 0.0507 0.0509 -0.0054
N5 0.0808 0.0302 0.1156
O6 0.0080 -0.0465 -0.0875
C7 -0.0067 -0.1763 -0.0296
C8 -0.1317 -0.1880 0.0539
Cl9 -0.2778 -0.1580 -0.0437
H10 0.1178 0.1682 -0.1707
H11 -0.0467 0.2015 -0.1200
H12 0.1119 0.1156 0.1606
H13 -0.0105 -0.2441 -0.1144
H14 0.0799 -0.1983 0.0328
H15 -0.1394 -0.2888 0.0937
H16 -0.1312 -0.1164 0.1354

Bonds of each atom but hydrogen, with their lengths:
N1: C2 0.1156
C2: N1 0.1156, C3 0.1457
C3: C2 0.1457, C4 0.1513, H10 0.1089, H11 0.1090
C4: C3 0.1513, N5 0.1264, O6 0.1344
N5: C4 0.1264, H12 0.1014
O6: C4 0.1344, C7 0.1429
C7: O6 0.1429, C8 0.1508, H13 0.1086, H14 0.1090
C8: C7 0.1508, Cl9 0.1782, H15 0.1086, H16 0.1085
Cl9: C8 0.1782